Calculated conformers (gas phase, atoms numbered as in the SMILES, hydrogens last, ±0.4 kJ/mol)

FC[C@H]1CC[C@H](Cc2ccccc2)C1

conformer: shape | energy above the lowest (kJ/mol)
- 1: F1-C2-C3-C4 178°; C5-C6-C7-C8 63°; C6-C7-C8-C9 -101° | 0.00
- 2: F1-C2-C3-C4 177°; C5-C6-C7-C8 178°; C6-C7-C8-C9 95° | 0.70
- 3: F1-C2-C3-C4 59°; C5-C6-C7-C8 178°; C6-C7-C8-C9 -76° | 1.64
- 4: F1-C2-C3-C4 -58°; C5-C6-C7-C8 -177°; C6-C7-C8-C9 -73° | 2.64
- 5: F1-C2-C3-C4 64°; C5-C6-C7-C8 177°; C6-C7-C8-C9 108° | 3.11

FC[C@H]1CC[C@@H](Cc2ccccc2)C1

- 1: F1-C2-C3-C4 -56°; C5-C6-C7-C8 178°; C6-C7-C8-C9 75° | 0.00
- 2: F1-C2-C3-C4 -57°; C5-C6-C7-C8 -65°; C6-C7-C8-C9 101° | 0.26
- 3: F1-C2-C3-C4 -176°; C5-C6-C7-C8 -65°; C6-C7-C8-C9 99° | 0.78
- 4: F1-C2-C3-C4 66°; C5-C6-C7-C8 60°; C6-C7-C8-C9 -87° | 1.72
- 5: F1-C2-C3-C4 179°; C5-C6-C7-C8 60°; C6-C7-C8-C9 -92° | 2.93